## Conformers of CS(=O)(=O)[C@H]1CCC[C@@H](CN)N1, calculated (isolated molecules, atoms numbered as in the SMILES, hydrogens last, from a machine-learned potential, ±0.4 kJ/mol)

| conformer | shape | ΔE (kJ/mol) |
| --- | --- | --- |
| 1 | C1-S2-C5-C6 -61°; C8-C9-C10-N11 -179°; C9-C10-N11-H26 -164°; S2 on C5 equatorial; C10 on C9 equatorial | 0.0 |
| 2 | C1-S2-C5-C6 -59°; C8-C9-C10-N11 180°; C9-C10-N11-H26 -67°; S2 on C5 equatorial; C10 on C9 equatorial | 4.4 |
| 3 | C1-S2-C5-C6 -59°; C8-C9-C10-N11 -67°; C9-C10-N11-H26 -73°; S2 on C5 equatorial; C10 on C9 equatorial | 6.1 |
| 4 | C1-S2-C5-C6 -60°; C8-C9-C10-N11 60°; C9-C10-N11-H26 -69°; S2 on C5 equatorial; C10 on C9 equatorial | 6.1 |
| 5 | C1-S2-C5-C6 173°; C8-C9-C10-N11 70°; C9-C10-N11-H26 -150°; S2 on C5 equatorial; C10 on C9 equatorial | 7.0 |